Computed enthalpies of isomers of C11H14N2O3 (gas phase, 298.15 K, from a machine-learned potential, ±3 kJ/mol)

isomer	ΔH relative to the lowest isomer listed (kJ/mol)
NC(=O)[C@H](N)C(=O)OCCc1ccccc1	0
CC(=O)NCOC(=O)[C@H](N)c1ccccc1	8